Relaxed molecules, calculated positions (Å). Atoms in the order of the SMILES, hydrogens last

**COc1ccc(CNC(=O)C(N)N)cc1**

atom  x (Å)   y (Å)   z (Å)
C1    -4.054  0.753   -3.255
O2    -2.822  0.064   -3.196
C3    -2.273  -0.106  -1.964
C4    -2.841  0.350   -0.780
C5    -2.179  0.117   0.428
C6    -0.972  -0.561  0.474
C7    -0.258  -0.796  1.780
N8    1.012   -0.098  1.868
C9    2.174   -0.683  1.533
O10   2.286   -1.847  1.169
C11   3.410   0.211   1.693
N12   4.349   -0.166  0.653
N13   3.046   1.618   1.659
C14   -0.416  -1.020  -0.727
C15   -1.055  -0.794  -1.931
H16   -4.325  0.793   -4.305
H17   -3.957  1.768   -2.865
H18   -4.829  0.224   -2.698
H19   -3.780  0.880   -0.777
H20   -2.627  0.478   1.346
H21   -0.038  -1.855  1.908
H22   -0.887  -0.472  2.609
H23   1.054   0.893   2.040
H24   3.780   0.008   2.705
H25   4.251   -1.160  0.478
H26   5.300   0.017   0.937
H27   2.997   1.909   0.689
H28   3.766   2.175   2.095
H29   0.525   -1.554  -0.703
H30   -0.636  -1.146  -2.863

Bonds of each atom but hydrogen, with their lengths:
C1: O2 1.413, H16 1.085, H17 1.092, H18 1.091
O2: C1 1.413, C3 1.359
C3: O2 1.359, C4 1.390, C15 1.399
C4: C3 1.390, C5 1.397, H19 1.078
C5: C4 1.397, C6 1.385, H20 1.083
C6: C5 1.385, C7 1.507, C14 1.401
C7: C6 1.507, N8 1.452, H21 1.089, H22 1.090
N8: C7 1.452, C9 1.343, H23 1.007
C9: N8 1.343, O10 1.225, C11 1.534
O10: C9 1.225
C11: C9 1.534, N12 1.451, N13 1.454, H24 1.096
N12: C11 1.451, H25 1.014, H26 1.009
N13: C11 1.454, H27 1.014, H28 1.009
C14: C6 1.401, C15 1.382, H29 1.082
C15: C3 1.399, C14 1.382, H30 1.081

Angles: C1–O2–C3 117°, O2–C3–C4 124°, O2–C3–C15 116°, C4–C3–C15 120°, C3–C4–C5 119°, C4–C5–C6 122°, C5–C6–C7 121°, C5–C6–C14 119°, C7–C6–C14 120°, C6–C7–N8 113°, C7–N8–C9 122°, N8–C9–O10 125°, N8–C9–C11 115°, O10–C9–C11 121°, C9–C11–N12 107°, C9–C11–N13 111°, N12–C11–N13 113°, C6–C14–C15 121°, C3–C15–C14 120°

**CCc1cc(CF)[nH]n1**

atom  x (Å)   y (Å)   z (Å)
C1    -1.270  -2.515  -0.473
C2    -0.796  -1.801  0.791
C3    -0.364  -0.399  0.513
C4    0.916   0.060   0.126
C5    0.761   1.415   -0.064
C6    1.715   2.487   -0.472
F7    1.051   3.705   -0.486
N8    -0.531  1.689   0.198
N9    -1.240  0.601   0.555
H10   -0.477  -2.550  -1.220
H11   -2.116  -1.986  -0.907
H12   -1.578  -3.536  -0.254
H13   0.035   -2.348  1.239
H14   -1.601  -1.775  1.524
H15   1.816   -0.518  0.013
H16   2.544   2.569   0.227
H17   2.104   2.312   -1.474
H18   -0.969  2.590   0.167

Bonds of each atom but hydrogen, with their lengths:
C1: C2 1.527, H10 1.090, H11 1.088, H12 1.089
C2: C1 1.527, C3 1.493, H13 1.091, H14 1.089
C3: C2 1.493, C4 1.414, N9 1.330
C4: C3 1.414, C5 1.377, H15 1.076
C5: C4 1.377, C6 1.492, N8 1.346
C6: C5 1.492, F7 1.387, H16 1.087, H17 1.089
F7: C6 1.387
N8: C5 1.346, N9 1.347, H18 1.002
N9: C3 1.330, N8 1.347

Angles: C1–C2–C3 112°, C2–C3–C4 128°, C2–C3–N9 121°, C4–C3–N9 111°, C3–C4–C5 105°, C4–C5–C6 132°, C4–C5–N8 106°, C6–C5–N8 121°, C5–C6–F7 109°, C5–N8–N9 113°, C3–N9–N8 105°

**COCCOP(=O)(OC)OC**

atom  x (Å)   y (Å)   z (Å)
C1    2.525   1.279   0.015
O2    2.206   0.011   0.560
C3    1.475   0.085   1.759
C4    0.061   0.589   1.578
O5    -0.661  -0.264  0.678
P6    -0.919  0.200   -0.817
O7    -0.968  1.644   -0.988
O8    0.150   -0.489  -1.723
C9    0.476   -1.874  -1.562
O10   -2.218  -0.616  -1.170
C11   -3.444  -0.239  -0.533
H12   1.638   1.812   -0.331
H13   3.056   1.891   0.749
H14   3.174   1.097   -0.836
H15   1.981   0.734   2.486
H16   1.452   -0.928  2.158
H17   -0.460  0.552   2.534
H18   0.030   1.611   1.201
H19   -0.420  -2.484  -1.662
H20   1.176   -2.114  -2.354
H21   0.944   -2.030  -0.595
H22   -3.388  -0.442  0.535
H23   -4.223  -0.843  -0.983
H24   -3.644  0.817   -0.703

Bonds of each atom but hydrogen, with their lengths:
C1: O2 1.417, H12 1.091, H13 1.093, H14 1.086
O2: C1 1.417, C3 1.406
C3: O2 1.406, C4 1.512, H15 1.098, H16 1.089
C4: C3 1.512, O5 1.435, H17 1.089, H18 1.090
O5: C4 1.435, P6 1.586
P6: O5 1.586, O7 1.455, O8 1.562, O10 1.574
O7: P6 1.455
O8: P6 1.562, C9 1.432
C9: O8 1.432, H19 1.089, H20 1.084, H21 1.086
O10: P6 1.574, C11 1.432
C11: O10 1.432, H22 1.089, H23 1.084, H24 1.088

Angles: C1–O2–C3 113°, O2–C3–C4 114°, C3–C4–O5 110°, C4–O5–P6 120°, O5–P6–O7 114°, O5–P6–O8 108°, O5–P6–O10 101°, O7–P6–O8 113°, O7–P6–O10 117°, O8–P6–O10 102°, P6–O8–C9 121°, P6–O10–C11 118°

**COC(=O)/C=C(/C)C=O**

atom  x (Å)   y (Å)   z (Å)
C1    -2.896  0.526   -1.666
O2    -2.032  -0.211  -0.794
C3    -0.826  0.352   -0.606
O4    -0.496  1.390   -1.124
C5    -0.029  -0.503  0.307
C6    1.225   -0.276  0.739
C7    1.914   -1.231  1.660
C8    2.020   0.922   0.347
O9    3.148   1.077   0.769
H10   -2.440  0.634   -2.646
H11   -3.810  -0.053  -1.727
H12   -3.091  1.513   -1.255
H13   -0.545  -1.393  0.638
H14   2.204   -0.722  2.578
H15   2.835   -1.593  1.205
H16   1.272   -2.074  1.901
H17   1.550   1.644   -0.325

Bonds of each atom but hydrogen, with their lengths:
C1: O2 1.432, H10 1.086, H11 1.084, H12 1.087
O2: C1 1.432, C3 1.344
C3: O2 1.344, O4 1.206, C5 1.483
O4: C3 1.206
C5: C3 1.483, C6 1.346, H13 1.081
C6: C5 1.346, C7 1.495, C8 1.490
C7: C6 1.495, H14 1.089, H15 1.089, H16 1.087
C8: C6 1.490, O9 1.214, H17 1.093
O9: C8 1.214

Angles: C1–O2–C3 114°, O2–C3–O4 123°, O2–C3–C5 109°, O4–C3–C5 128°, C3–C5–C6 127°, C5–C6–C7 121°, C5–C6–C8 123°, C7–C6–C8 115°, C6–C8–O9 120°

C5=C6 Z: C3 and C8 on the same side

**C=C(/C=C/O)C(C)(C)C**

atom  x (Å)   y (Å)   z (Å)
C1    0.592   1.291   -1.453
C2    0.388   0.290   -0.585
C3    0.943   -1.048  -0.859
C4    0.901   -1.609  -2.071
O5    1.416   -2.820  -2.414
C6    -0.411  0.447   0.702
C7    -1.544  -0.585  0.722
C8    -1.018  1.839   0.833
C9    0.509   0.209   1.905
H10   1.220   1.145   -2.320
H11   0.156   2.269   -1.319
H12   1.379   -1.611  -0.040
H13   0.419   -1.131  -2.913
H14   1.870   -3.191  -1.653
H15   -2.125  -0.484  1.640
H16   -2.212  -0.439  -0.127
H17   -1.156  -1.602  0.674
H18   -0.248  2.611   0.853
H19   -1.701  2.054   0.011
H20   -1.582  1.904   1.764
H21   -0.058  0.320   2.831
H22   1.326   0.931   1.915
H23   0.936   -0.793  1.901

Bonds of each atom but hydrogen, with their lengths:
C1: C2 1.341, H10 1.080, H11 1.079
C2: C1 1.341, C3 1.474, C6 1.523
C3: C2 1.474, C4 1.336, H12 1.085
C4: C3 1.336, O5 1.360, H13 1.082
O5: C4 1.360, H14 0.961
C6: C2 1.523, C7 1.533, C8 1.524, C9 1.533
C7: C6 1.533, H15 1.091, H16 1.090, H17 1.090
C8: C6 1.524, H18 1.091, H19 1.090, H20 1.090
C9: C6 1.533, H21 1.091, H22 1.090, H23 1.089

Angles: C1–C2–C3 120°, C1–C2–C6 123°, C3–C2–C6 117°, C2–C3–C4 123°, C3–C4–O5 126°, C2–C6–C7 109°, C2–C6–C8 112°, C2–C6–C9 109°, C7–C6–C8 109°, C7–C6–C9 109°, C8–C6–C9 108°

C3=C4 E: C2 and O5 on opposite sides

**C=C(C)[C@H]1O[C@H]1[S@](C)=O**

atom  x (Å)   y (Å)   z (Å)
C1    -0.103  1.927   1.267
C2    -0.784  1.384   0.261
C3    -2.275  1.233   0.232
C4    -0.090  0.863   -0.944
O5    1.328   0.664   -0.883
C6    0.499   -0.478  -1.005
S7    0.421   -1.566  0.425
C8    2.043   -2.277  0.132
O9    -0.582  -2.595  0.061
H10   -0.616  2.301   2.143
H11   0.974   1.996   1.235
H12   -2.551  0.178   0.199
H13   -2.700  1.708   -0.654
H14   -2.725  1.684   1.113
H15   -0.427  1.270   -1.893
H16   0.544   -1.032  -1.940
H17   2.043   -2.753  -0.847
H18   2.213   -3.018  0.909
H19   2.789   -1.486  0.190

Bonds of each atom but hydrogen, with their lengths:
C1: C2 1.331, H10 1.082, H11 1.080
C2: C1 1.331, C3 1.499, C4 1.485
C3: C2 1.499, H12 1.091, H13 1.091, H14 1.087
C4: C2 1.485, O5 1.433, C6 1.466, H15 1.086
O5: C4 1.433, C6 1.416
C6: C4 1.466, O5 1.416, S7 1.799, H16 1.088
S7: C6 1.799, C8 1.795, O9 1.482
C8: S7 1.795, H17 1.089, H18 1.087, H19 1.089
O9: S7 1.482

Angles: C1–C2–C3 124°, C1–C2–C4 121°, C3–C2–C4 114°, C2–C4–O5 118°, C2–C4–C6 123°, O5–C4–C6 58°, C4–O5–C6 62°, C4–C6–O5 60°, C4–C6–S7 120°, O5–C6–S7 116°, C6–S7–C8 94°, C6–S7–O9 105°, C8–S7–O9 107°

**O=C(Cc1ccc(C(F)(F)F)cc1)CC1CCC1**

atom  x (Å)   y (Å)   z (Å)
O1    -1.459  0.691   -2.905
C2    -0.526  0.046   -2.480
C3    0.883   0.617   -2.465
C4    1.240   0.966   -1.042
C5    0.570   2.012   -0.403
C6    0.829   2.312   0.925
C7    1.763   1.558   1.632
C8    2.072   1.905   3.057
F9    3.046   2.824   3.143
F10   2.484   0.839   3.753
F11   1.008   2.409   3.690
C12   2.441   0.518   1.010
C13   2.175   0.225   -0.323
C14   -0.716  -1.335  -1.888
C15   -1.870  -1.378  -0.906
C16   -1.708  -0.668  0.458
C17   -2.497  -1.831  1.098
C18   -2.137  -2.688  -0.135
H19   0.898   1.500   -3.100
H20   1.584   -0.123  -2.854
H21   -0.169  2.581   -0.951
H22   0.301   3.116   1.416
H23   3.165   -0.063  1.562
H24   2.700   -0.588  -0.807
H25   0.203   -1.667  -1.401
H26   -0.908  -2.015  -2.724
H27   -2.779  -1.032  -1.398
H28   -2.100  0.342   0.558
H29   -0.663  -0.677  0.778
H30   -3.563  -1.614  1.129
H31   -2.177  -2.185  2.074
H32   -2.885  -3.371  -0.531
H33   -1.206  -3.234  0.029

Bonds of each atom but hydrogen, with their lengths:
O1: C2 1.211
C2: O1 1.211, C3 1.520, C14 1.515
C3: C2 1.520, C4 1.508, H19 1.088, H20 1.091
C4: C3 1.508, C5 1.397, C13 1.393
C5: C4 1.397, C6 1.386, H21 1.082
C6: C5 1.386, C7 1.393, H22 1.080
C7: C6 1.393, C8 1.499, C12 1.389
C8: C7 1.499, F9 1.342, F10 1.338, F11 1.337
F9: C8 1.342
F10: C8 1.338
F11: C8 1.337
C12: C7 1.389, C13 1.391, H23 1.080
C13: C4 1.393, C12 1.391, H24 1.082
C14: C2 1.515, C15 1.516, H25 1.092, H26 1.095
C15: C14 1.516, C16 1.546, C18 1.543, H27 1.090
C16: C15 1.546, C17 1.544, H28 1.088, H29 1.093
C17: C16 1.544, C18 1.544, H30 1.088, H31 1.086
C18: C15 1.543, C17 1.544, H32 1.088, H33 1.092

Angles: O1–C2–C3 121°, O1–C2–C14 122°, C3–C2–C14 117°, C2–C3–C4 108°, C3–C4–C5 119°, C3–C4–C13 122°, C5–C4–C13 119°, C4–C5–C6 121°, C5–C6–C7 120°, C6–C7–C8 120°, C6–C7–C12 120°, C8–C7–C12 120°, C7–C8–F9 112°, C7–C8–F10 112°, C7–C8–F11 112°, F9–C8–F10 107°, F9–C8–F11 107°, F10–C8–F11 107°, C7–C12–C13 120°, C4–C13–C12 121°, C2–C14–C15 112°, C14–C15–C16 119°, C14–C15–C18 119°, C16–C15–C18 88°, C15–C16–C17 88°, C16–C17–C18 88°, C15–C18–C17 88°

**CC/C=C\C(=O)OC[S@](C)=O**

atom  x (Å)   y (Å)   z (Å)
C1    2.286   -2.905  0.929
C2    2.548   -1.411  0.722
C3    1.728   -0.589  1.665
C4    0.517   -0.060  1.445
C5    -0.230  -0.210  0.186
O6    0.037   -0.919  -0.748
O7    -1.344  0.581   0.215
C8    -2.170  0.508   -0.931
S9    -1.657  1.713   -2.198
C10   -2.064  3.166   -1.228
O11   -2.689  1.596   -3.255
H12   2.915   -3.495  0.267
H13   1.246   -3.137  0.711
H14   2.499   -3.204  1.955
H15   3.602   -1.201  0.908
H16   2.322   -1.147  -0.307
H17   2.153   -0.425  2.649
H18   0.023   0.515   2.214
H19   -3.186  0.751   -0.632
H20   -2.113  -0.467  -1.408
H21   -3.133  3.154   -1.024
H22   -1.805  4.035   -1.828
H23   -1.483  3.156   -0.307

Bonds of each atom but hydrogen, with their lengths:
C1: C2 1.531, H12 1.087, H13 1.088, H14 1.090
C2: C1 1.531, C3 1.496, H15 1.091, H16 1.086
C3: C2 1.496, C4 1.340, H17 1.084
C4: C3 1.340, C5 1.472, H18 1.080
C5: C4 1.472, O6 1.203, O7 1.367
O6: C5 1.203
O7: C5 1.367, C8 1.415
C8: O7 1.415, S9 1.822, H19 1.087, H20 1.087
S9: C8 1.822, C10 1.794, O11 1.482
C10: S9 1.794, H21 1.088, H22 1.087, H23 1.089
O11: S9 1.482

Angles: C1–C2–C3 111°, C2–C3–C4 128°, C3–C4–C5 124°, C4–C5–O6 128°, C4–C5–O7 110°, O6–C5–O7 123°, C5–O7–C8 115°, O7–C8–S9 111°, C8–S9–C10 95°, C8–S9–O11 104°, C10–S9–O11 107°

C3=C4 Z: C2 and C5 on the same side